**Conformers (computed, isolated molecules, atoms numbered as in the SMILES, hydrogens last, from a machine-learned potential, ±0.4 kJ/mol)**

Oc1ccc2ccc(C(F)(F)F)nc2c1

conformer: shape | relative energy (kJ/mol)
1: H16-O1-C2-C3 179°; C7-C8-C9-F10 169° | 0.00
2: H16-O1-C2-C3 -1°; C7-C8-C9-F10 -168° | 4.87

Oc1ccc2ccc(Cc3ccccc3)nc2c1

1: H19-O1-C2-C3 180°; C7-C8-C9-C10 -75°; C8-C9-C10-C11 -61° | 0.00
2: H19-O1-C2-C3 180°; C7-C8-C9-C10 -65°; C8-C9-C10-C11 -62° | 0.05
3: H19-O1-C2-C3 -180°; C7-C8-C9-C10 82°; C8-C9-C10-C11 -114° | 0.18

Oc1ccc2ccc(Cl)nc2c1

1: H13-O1-C2-C3 -179° | 0.00
2: H13-O1-C2-C3 0° | 4.52

Oc1ccc2ccc(O)nc2c1

1: H13-O1-C2-C3 179°; C7-C8-O9-H18 180° | 0.00
2: H13-O1-C2-C3 1°; C7-C8-O9-H18 180° | 3.47
3: H13-O1-C2-C3 -180°; C7-C8-O9-H18 0° | 21.89
4: H13-O1-C2-C3 0°; C7-C8-O9-H18 0° | 26.46